# Enthalpies of isomers, computed (gas phase, 298.15 K)

## C14H26N2O4S2Si (±0.014 eV)

isomer,relative enthalpy (eV)
C#C[C@]12[C@H](S(N)(=O)=O)CO[C@@]1(OC)C[C@@]2(CN)SC[Si](C)(C)C,0.000
C#C[C@]12[C@H](S(N)(=O)=O)CO[C@]1(OC)C[C@]2(CN)SC[Si](C)(C)C,1.511
C#C[C@]12[C@H](S(N)(=O)=O)CO[C@]1(OC)C[C@@]2(CN)SC[Si](C)(C)C,1.531
C#C[C@]12[C@@H](S(N)(=O)=O)CO[C@]1(OC)C[C@]2(CN)SC[Si](C)(C)C,1.648

## C13H13N3O2 (±0.012 eV)

isomer,relative enthalpy (eV)
CCOc1cccc(/C(C=O)=C\c2cn[nH]n2)c1,0.000
CCOc1cccc(/C(C=O)=C/c2cn[nH]n2)c1,0.155

## C10H14NO3P (±0.03 eV)

isomer,relative enthalpy (eV)
COc1ccc(N(C(=O)O)P(C)C)cc1,0.000
CP(C)N[C@H](Oc1ccccc1)C(=O)O,0.162
CP(C)COC(=O)OCc1ccncc1,0.624
CP(C)[C@H](O)Cc1ccc([N+](=O)[O-])cc1,3.262
CP(C)COCc1ccc([N+](=O)[O-])cc1,3.750